# Calculated reaction enthalpies from bond strengths (gas phase, 298.15 K, bond dissociation enthalpies in kJ/mol, from a machine-learned potential, ±2 kJ/mol)

CCOC1CNc2cnccc2C1 + N -> CN + COC1CNc2cnccc2C1: ΔH 59.5 kJ/mol
  broken: C-C in CCOC1CNc2cnccc2C1 363.2, N-H in N 448.6
  formed: C-N in CN 352.4, C-H in COC1CNc2cnccc2C1 399.9